Geometry and vibrations, calculated (gas phase, Å, at the energy minimum)

CC(=O)Oc1cc2cccc(F)c2[nH]1, C10H8FNO2

Harmonic vibrations (cm^-1): 14, 55, 81, 124, 162, 183, 246, 281, 319, 348, 367, 489, 505, 530, 553, 576, 584, 597, 614, 664, 698, 739, 761, 777, 801, 883, 885, 922, 968, 1011, 1047, 1050, 1072, 1072, 1168, 1182, 1214, 1266, 1277, 1332, 1359, 1386, 1413, 1462, 1479, 1487, 1490, 1544, 1607, 1636, 1690, 1808, 3069, 3145, 3187, 3191, 3206, 3218, 3272, 3664
Zero-point energy: 102.5 kcal/mol
Entropy at 298.15 K (vibrations below 60 cm^-1 counted as 60): 452.0 J/(mol K)
Rotational constants (GHz): 1.679, 0.407, 0.328

22
CC(=O)Oc1cc2cccc(F)c2[nH]1
H -0.155 2.081 -4.278
C 0.805 1.611 -4.075
C 0.688 -0.131 2.537
C -1.594 -1.653 1.938
C 0.928 1.342 -2.609
F 1.783 0.608 2.793
C -0.190 0.075 -0.919
C 0.057 -0.836 3.533
O -0.052 0.488 -2.216
N 0.652 0.439 0.099
H 0.837 0.673 -4.624
H -1.572 -2.146 4.015
H -1.957 -1.180 -1.087
C -1.178 -0.756 -0.480
H 1.434 1.058 -0.009
O 1.760 1.806 -1.876
C -1.086 -1.596 3.223
H 1.614 2.260 -4.388
H -2.472 -2.243 1.721
C -0.948 -0.932 0.923
H 0.449 -0.796 4.538
C 0.196 -0.172 1.240

CN(C)c1cc2cccc(S(C)(=O)=O)c2[nH]1, C11H14N2O2S

Harmonic vibrations (cm^-1): 37, 42, 93, 104, 111, 182, 199, 208, 223, 241, 257, 276, 293, 308, 345, 373, 390, 443, 465, 515, 547, 552, 560, 571, 599, 625, 696, 702, 744, 752, 778, 806, 874, 918, 938, 959, 976, 978, 988, 1021, 1076, 1083, 1126, 1152, 1167, 1179, 1181, 1210, 1233, 1262, 1293, 1336, 1346, 1352, 1374, 1397, 1450, 1454, 1460, 1463, 1476, 1490, 1497, 1502, 1511, 1517, 1528, 1611, 1631, 1660, 2983, 2988, 3057, 3098, 3103, 3142, 3146, 3163, 3174, 3184, 3199, 3211, 3269, 3622
Zero-point energy: 151.6 kcal/mol
Entropy at 298.15 K (vibrations below 60 cm^-1 counted as 60): 511.2 J/(mol K)
Rotational constants (GHz): 0.797, 0.352, 0.261

30
CN(C)c1cc2cccc(S(C)(=O)=O)c2[nH]1
H 0.198 -1.164 -1.109
H -2.365 -2.298 2.547
C -0.095 1.923 -3.111
S 1.372 1.139 -2.514
C 0.656 0.509 0.047
C 1.861 2.564 -0.233
H -2.840 -2.192 -0.097
H -1.835 -3.946 2.146
C 1.307 1.414 -0.789
O 1.213 -0.276 -2.739
C -0.430 -1.232 0.938
C -1.914 -2.776 -0.166
C 1.743 2.805 1.137
H 2.391 3.253 -0.876
C -0.175 -0.376 1.983
H -0.726 -2.842 2.965
C 1.081 1.911 1.972
H -1.445 -2.570 -1.124
N 0.041 -0.683 -0.239
C 0.535 0.743 1.436
H -0.035 2.987 -2.901
H -0.459 -0.521 3.009
H 1.005 2.114 3.031
H -0.123 1.742 -4.184
N -1.002 -2.489 0.930
C -1.515 -2.909 2.219
O 2.494 1.833 -3.068
H -0.956 1.473 -2.623
H -2.164 -3.834 -0.140
H 2.182 3.700 1.553

COC(=O)CCC(=O)CCl, C6H9ClO3

Harmonic vibrations (cm^-1): 24, 48, 61, 88, 147, 157, 172, 213, 256, 352, 373, 461, 484, 568, 653, 680, 734, 804, 848, 902, 976, 998, 1032, 1068, 1142, 1186, 1210, 1218, 1220, 1241, 1272, 1287, 1395, 1411, 1459, 1464, 1470, 1483, 1498, 1508, 1776, 1784, 3064, 3068, 3078, 3091, 3117, 3128, 3152, 3178, 3184
Zero-point energy: 93.2 kcal/mol
Entropy at 298.15 K (vibrations below 60 cm^-1 counted as 60): 446.6 J/(mol K)
Rotational constants (GHz): 2.689, 0.493, 0.485

19
COC(=O)CCC(=O)CCl
O 0.671 0.227 -1.067
H -0.566 1.887 1.250
H 0.624 2.212 -2.773
C -0.675 0.896 0.811
C -0.429 1.955 -2.700
O -0.827 1.877 -1.325
O -1.242 -1.854 0.591
Cl 1.851 -2.572 2.543
H -1.046 2.731 -3.137
H 0.622 -3.501 0.753
H -1.739 0.665 0.794
H -0.600 1.002 -3.193
C 0.092 -0.151 1.596
H -0.236 -0.159 2.637
H 1.701 -2.175 0.228
C 0.991 -2.509 0.982
C -0.189 0.943 -0.613
C -0.162 -1.531 1.028
H 1.160 0.058 1.597

CO[C@H]1OC[C@@](C)(NO)S1, C5H11NO3S

Harmonic vibrations (cm^-1): 53, 117, 140, 162, 211, 220, 245, 288, 294, 339, 354, 374, 396, 445, 512, 576, 654, 699, 767, 845, 905, 960, 969, 1005, 1028, 1033, 1111, 1164, 1178, 1189, 1212, 1233, 1238, 1289, 1302, 1353, 1380, 1403, 1410, 1470, 1484, 1492, 1501, 1507, 1512, 1527, 3023, 3040, 3050, 3074, 3117, 3130, 3140, 3143, 3164, 3479, 3839
Zero-point energy: 108.3 kcal/mol
Entropy at 298.15 K (vibrations below 60 cm^-1 counted as 60): 423.9 J/(mol K)
Rotational constants (GHz): 1.886, 0.877, 0.791

21
CO[C@H]1OC[C@@](C)(NO)S1
N 1.145 0.589 -0.992
C -0.848 -0.466 1.589
C -1.206 -0.181 -0.663
H -1.840 -1.066 -0.769
H 0.948 1.229 -0.229
H 0.369 1.691 3.680
H -1.486 0.569 -1.398
S 0.660 -1.257 0.820
O 0.684 1.309 -2.157
O -1.364 0.398 0.618
H 1.544 -1.854 -1.968
H -0.106 -2.465 -1.764
H -0.228 2.111 2.059
C 0.266 -0.573 -0.812
H 1.206 1.062 2.243
H 1.470 1.331 -2.707
H 0.216 -1.124 -2.880
H -1.553 -1.261 1.830
C 0.237 1.336 2.664
C 0.494 -1.572 -1.927
O -0.608 0.195 2.762

C[Si](C)(C)Cc1cn[nH]n1, C6H13N3Si

Harmonic vibrations (cm^-1): 21, 53, 77, 142, 158, 165, 168, 176, 216, 219, 230, 329, 339, 507, 596, 654, 669, 678, 703, 712, 717, 725, 747, 790, 816, 857, 869, 875, 882, 990, 1023, 1104, 1166, 1188, 1202, 1262, 1289, 1290, 1297, 1350, 1417, 1445, 1457, 1458, 1461, 1469, 1472, 1477, 1493, 1564, 3026, 3027, 3029, 3042, 3096, 3107, 3110, 3111, 3111, 3112, 3117, 3268, 3689
Zero-point energy: 118.4 kcal/mol
Entropy at 298.15 K (vibrations below 60 cm^-1 counted as 60): 461.8 J/(mol K)
Rotational constants (GHz): 2.285, 0.663, 0.629

23
C[Si](C)(C)Cc1cn[nH]n1
C 0.133 -1.827 -1.947
H 1.723 1.009 1.813
N 1.804 -1.783 -0.494
H -2.195 0.995 -1.079
H -1.133 0.760 3.060
H -2.548 0.753 2.007
N 1.222 -2.165 -2.636
C -1.203 1.412 -0.900
C -0.352 -1.143 0.537
H 3.127 -2.338 -1.943
C 0.486 -1.589 -0.607
H -1.303 2.497 -0.850
H -1.637 2.241 2.249
Si -0.457 0.738 0.674
H 1.901 1.160 0.070
N 2.173 -2.119 -1.723
C -1.544 1.161 2.132
H -1.362 -1.547 0.435
C 1.262 1.419 0.914
H -0.829 -1.774 -2.425
H 1.246 2.506 1.009
H -0.578 1.175 -1.763
H 0.064 -1.541 1.465

CN[C@H]1[C@@H]([Si](C)(C)C)N[C@]2(CO)CCNC[C@]12N, C12H28N4OSi

Harmonic vibrations (cm^-1): 49, 52, 81, 107, 118, 137, 150, 157, 171, 176, 185, 194, 201, 212, 218, 225, 240, 261, 267, 284, 295, 301, 332, 348, 360, 391, 409, 464, 499, 524, 545, 577, 597, 641, 652, 680, 690, 696, 704, 727, 741, 762, 778, 781, 810, 839, 848, 857, 865, 874, 881, 893, 946, 982, 999, 1012, 1021, 1025, 1044, 1066, 1085, 1108, 1123, 1136, 1160, 1161, 1182, 1195, 1198, 1217, 1245, 1256, 1268, 1287, 1291, 1292, 1300, 1309, 1326, 1354, 1363, 1369, 1381, 1389, 1398, 1406, 1455, 1459, 1460, 1463, 1464, 1465, 1472, 1479, 1483, 1486, 1488, 1492, 1501, 1502, 1502, 1504, 1527, 1661, 2969, 2995, 3016, 3020, 3023, 3028, 3028, 3031, 3037, 3041, 3072, 3075, 3076, 3091, 3093, 3096, 3098, 3105, 3109, 3118, 3119, 3119, 3470, 3473, 3519, 3542, 3546, 3692
Zero-point energy: 257.6 kcal/mol
Entropy at 298.15 K (vibrations below 60 cm^-1 counted as 60): 608.4 J/(mol K)
Rotational constants (GHz): 0.552, 0.316, 0.261

46
CN[C@H]1[C@@H]([Si](C)(C)C)N[C@]2(CO)CCNC[C@]12N
H -2.375 1.863 1.387
N 0.230 0.894 1.965
N -2.309 2.689 -0.523
H -0.090 -1.628 -1.162
H -1.132 0.995 -3.266
Si 2.112 -1.331 0.367
H -2.069 -1.047 -2.972
H 3.565 -1.409 -1.630
H -2.563 -1.990 -0.391
H -3.417 1.093 0.195
H 4.155 -1.355 1.730
H 3.645 -2.930 -0.738
H 0.373 -3.106 0.671
H 2.984 -0.261 2.458
O -2.332 -2.162 -1.314
C 1.144 -2.646 1.294
C 3.399 -0.599 1.509
C -1.121 1.298 -2.217
C 0.969 -0.016 -0.377
H -2.106 3.194 -2.531
C 0.040 0.873 0.522
H 0.669 -2.279 2.206
H 0.164 1.910 0.203
N 0.092 -0.656 -1.393
H -1.488 3.228 -0.278
C -1.204 0.034 -1.348
H 1.323 1.804 3.492
H -1.963 -0.393 1.890
H 2.144 1.875 1.925
H 2.255 -2.574 -1.773
H 1.827 -3.444 1.591
C -2.237 2.297 -1.925
H -1.089 -1.410 0.993
C -2.427 1.533 0.347
H 0.736 2.896 2.244
H 3.908 0.248 1.045
H 0.516 -0.014 2.304
H 1.653 0.656 -0.912
C 1.168 1.911 2.420
N -1.830 -0.720 0.939
H -0.156 1.782 -2.047
C -2.285 -0.883 -1.916
C -1.387 0.429 0.134
C 2.973 -2.139 -1.077
H -3.257 -0.386 -1.844
H -3.207 1.874 -2.196